Reaction enthalpies from bond strengths, computed (gas phase, 298.15 K, bond dissociation enthalpies in kJ/mol, machine-learned potential, ±1.9 kJ/mol)

CC(Br)CC1CC1 + chlorine, ClCl -> hydrogen chloride, Cl + CC(Br)CC1CC1Cl
Broken: H-C in CC(Br)CC1CC1 455.5, Cl-Cl in chlorine, ClCl 242.0
Formed: H-Cl in hydrogen chloride, Cl 431.1, C-Cl in CC(Br)CC1CC1Cl 386.1
ΔH = 697.5 - 817.2 = -119.7 kJ/mol

CC(=S)CF + hydrogen, [H][H] -> FCC=S + methane, C
Broken: C-C in CC(=S)CF 355.4, H-H in hydrogen, [H][H] 435.4
Formed: C-H in FCC=S 379.0, C-H in methane, C 438.0
ΔH = 790.8 - 817.0 = -26.2 kJ/mol

CCCC(C)F + bromine, BrBr -> CCCC(F)Br + bromomethane, CBr
Broken: C-C in CCCC(C)F 386.6, Br-Br in bromine, BrBr 192.5
Formed: C-Br in CCCC(F)Br 296.4, C-Br in bromomethane, CBr 293.5
ΔH = 579.1 - 589.9 = -10.8 kJ/mol